Bond dissociation enthalpies (computed, gas phase, 298.15 K, some bonds left out, from a machine-learned potential, ±0.5 kcal/mol)

**Nc1ncc(C#CC2(OC(F)(F)F)OCSC(CCO)C2O)s1**

bond: radicals formed; bond dissociation enthalpy (kcal/mol)
C-N: [NH2] (amino radical) + OCCC1SCOC(C#Cc2cn[c]s2)(OC(F)(F)F)C1O; 107.1
C-C: Nc1nc[c]s1 + [C]#CC1(OC(F)(F)F)OCSC(CCO)C1O; 148.6
C-C: [C]#Cc1cnc(N)s1 + OCCC1SCO[C](OC(F)(F)F)C1O; 108.6
C-O: Nc1ncc(C#C[C]2OCSC(CCO)C2O)s1 + [O]C(F)(F)F; 83.0
C-F: Nc1ncc(C#CC2(O[C](F)F)OCSC(CCO)C2O)s1 + [F] (fluorine atom); 128.8
C-C: Nc1ncc(C#CC2(OC(F)(F)F)OCS[CH]C2O)s1 + [CH2]CO; 85.9
C-C: [CH2]C1SCOC(C#Cc2cnc(N)s2)(OC(F)(F)F)C1O + [CH2]O; 87.5
C-O: [CH2]CC1SCOC(C#Cc2cnc(N)s2)(OC(F)(F)F)C1O + [OH] (hydroxyl radical); 94.7
C-O: Nc1ncc(C#CC2(OC(F)(F)F)[CH]C(CCO)SCO2)s1 + [OH] (hydroxyl radical); 97.3
N-H: [NH]c1ncc(C#CC2(OC(F)(F)F)OCSC(CCO)C2O)s1 + [H] (hydrogen atom); 87.4
C-H: Nc1n[c]c(C#CC2(OC(F)(F)F)OCSC(CCO)C2O)s1 + [H] (hydrogen atom); 115.4
C-H: Nc1ncc(C#CC2(OC(F)(F)F)O[CH]SC(CCO)C2O)s1 + [H] (hydrogen atom); 94.9
C-H: Nc1ncc(C#CC2(OC(F)(F)F)OCS[C](CCO)C2O)s1 + [H] (hydrogen atom); 93.0
C-H: Nc1ncc(C#CC2(OC(F)(F)F)OCSC([CH]CO)C2O)s1 + [H] (hydrogen atom); 98.9
C-H: Nc1ncc(C#CC2(OC(F)(F)F)OCSC(C[CH]O)C2O)s1 + [H] (hydrogen atom); 94.3
O-H: Nc1ncc(C#CC2(OC(F)(F)F)OCSC(CC[O])C2O)s1 + [H] (hydrogen atom); 105.4
C-H: Nc1ncc(C#CC2(OC(F)(F)F)OCSC(CCO)[C]2O)s1 + [H] (hydrogen atom); 95.9
O-H: Nc1ncc(C#CC2(OC(F)(F)F)OCSC(CCO)C2[O])s1 + [H] (hydrogen atom); 109.3

**Nc1ncc(C=NO)[nH]1**

C-N: [NH2] (amino radical) + ON=Cc1cn[c][nH]1; 111.5
C-C: Nc1nc[c][nH]1 + [CH]=NO; 124.4
N-O: [N]=Cc1cnc(N)[nH]1 + [OH] (hydroxyl radical); 64.5
N-H: [NH]c1ncc(C=NO)[nH]1 + [H] (hydrogen atom); 84.1
C-H: Nc1n[c]c(C=NO)[nH]1 + [H] (hydrogen atom); 117.4
O-H: Nc1ncc(C=N[O])[nH]1 + [H] (hydrogen atom); 85.3
N-H: NC1=NC=C(C=NO)[N]1 + [H] (hydrogen atom); 81.2

**Nc1ncc(F)s1**

C-N: [NH2] (amino radical) + Fc1cn[c]s1; 104.4
C-F: Nc1nc[c]s1 + [F] (fluorine atom); 122.9
N-H: [NH]c1ncc(F)s1 + [H] (hydrogen atom); 85.8
C-H: Nc1n[c]c(F)s1 + [H] (hydrogen atom); 116.0

**Nc1nccc(NO)n1**

C-N: [NH2] (amino radical) + ONc1ccn[c]n1; 111.1
C-N: Nc1n[c]ccn1 + [NH]O; 85.8
N-O: [NH]c1ccnc(N)n1 + [OH] (hydroxyl radical); 57.4
N-H: [NH]c1nccc(NO)n1 + [H] (hydrogen atom); 104.0
C-H: Nc1n[c]cc(NO)n1 + [H] (hydrogen atom); 107.1
C-H: Nc1nc[c]c(NO)n1 + [H] (hydrogen atom); 116.9
N-H: Nc1nccc([N]O)n1 + [H] (hydrogen atom); 77.9
O-H: Nc1nccc(N[O])n1 + [H] (hydrogen atom); 73.6

**Nc1ncccc1NO**

C-N: [NH2] (amino radical) + ONc1[c]nccc1; 104.9
C-N: Nc1[c]cccn1 + [NH]O; 85.1
N-O: [NH]c1cccnc1N + [OH] (hydroxyl radical); 44.1
N-H: [NH]c1ncccc1NO + [H] (hydrogen atom); 86.7
C-H: Nc1n[c]ccc1NO + [H] (hydrogen atom); 108.9
C-H: Nc1nc[c]cc1NO + [H] (hydrogen atom); 114.1
C-H: Nc1ncc[c]c1NO + [H] (hydrogen atom); 114.2
N-H: Nc1ncccc1[N]O + [H] (hydrogen atom); 71.6
O-H: Nc1ncccc1N[O] + [H] (hydrogen atom); 71.1

**Nc1nccnc1Cl**

C-N: [NH2] (amino radical) + Clc1[c]nccn1; 108.3
C-Cl: Nc1[c]nccn1 + [Cl] (chlorine atom); 92.3
N-H: [NH]c1nccnc1Cl + [H] (hydrogen atom); 98.3
C-H: Nc1n[c]cnc1Cl + [H] (hydrogen atom); 108.9
C-H: Nc1nc[c]nc1Cl + [H] (hydrogen atom); 110.4

**Nc1ncn[nH]1**

C-N: [NH2] (amino radical) + [c]1ncn[nH]1; 112.4
N-H: [NH]c1ncn[nH]1 + [H] (hydrogen atom); 90.1
C-H: Nc1n[c]n[nH]1 + [H] (hydrogen atom); 118.4
N-H: NC1=NC=N[N]1 + [H] (hydrogen atom); 91.9

**Nc1ncnc(NO)n1**

C-N: [NH2] (amino radical) + ONc1n[c]ncn1; 114.5
C-N: Nc1n[c]ncn1 + [NH]O; 89.8
N-O: [NH]c1ncnc(N)n1 + [OH] (hydroxyl radical); 65.0
N-H: [NH]c1ncnc(NO)n1 + [H] (hydrogen atom); 110.2
C-H: Nc1n[c]nc(NO)n1 + [H] (hydrogen atom); 108.0
N-H: Nc1ncnc([N]O)n1 + [H] (hydrogen atom); 82.5
O-H: Nc1ncnc(N[O])n1 + [H] (hydrogen atom); 77.7